Computed geometry (isolated molecules, Å, at the energy minimum):

28
C8H10F5N3O2
C 0.087 -1.272 2.706
C 0.651 -0.643 1.442
O -0.061 -1.223 0.384
C 1.150 2.742 1.002
C 1.071 -2.279 -1.415
H -2.012 2.489 -1.662
F 0.132 -3.206 -1.607
H 0.157 -2.357 2.665
F 0.775 -0.814 3.771
H -1.785 1.498 -3.123
H 1.717 -0.871 1.396
N 0.561 0.791 1.441
H -2.841 0.922 -1.812
H -1.473 1.253 1.885
C -0.502 1.609 1.594
F 1.699 -2.087 -2.578
H 1.303 -0.249 -0.844
C -1.926 1.475 -2.038
O -0.813 0.892 -1.394
N 1.638 1.519 1.036
H 1.760 3.583 0.725
F 1.960 -2.777 -0.549
N -0.165 2.853 1.340
C -0.593 -0.431 -1.804
C 0.489 -0.975 -0.899
H -1.496 -1.039 -1.689
H -0.271 -0.474 -2.850
F -1.212 -0.930 2.875
SMILES: COC[C@@H](O[C@H](C(F)F)n1cncn1)C(F)(F)F

23
C9H8F3N3
C -1.369 -0.434 1.175
C -0.630 -0.977 -1.082
H 0.752 2.277 1.106
H -3.315 -2.662 -0.497
N 0.715 0.466 0.029
N -1.642 -1.828 -1.332
H -3.160 -1.498 1.657
H 2.322 1.530 0.815
H -0.913 1.142 2.380
F 3.541 0.569 -0.982
H -2.090 0.135 2.964
C 1.284 1.326 1.050
C 1.221 0.260 -1.237
F 2.716 0.624 -2.972
F 2.384 2.266 -1.613
N -1.248 0.194 2.415
C -2.490 -1.981 -0.328
C 0.441 -0.609 -1.945
C -2.402 -1.319 0.907
H 1.247 0.821 2.011
C -0.440 -0.282 0.133
H 0.612 -0.948 -2.951
C 2.464 0.928 -1.703
SMILES: Cn1c(C(F)(F)F)cc2nccc(N)c21

32
C13H18S
C 1.675 1.944 -1.086
H -2.571 -0.615 -0.936
H -0.122 -1.213 1.887
C -2.135 -1.246 1.069
H 0.837 -1.389 -1.215
C 0.647 -0.348 -0.973
C -0.987 -1.875 1.853
H 0.702 2.393 -0.938
H 5.144 0.373 -1.691
H -4.160 -1.779 0.499
H -2.950 -0.151 2.745
H -1.732 0.747 1.847
C 4.172 0.813 -1.521
C -0.575 -0.011 -0.543
H -3.041 -3.146 0.545
H -0.674 -2.815 1.395
H 1.386 4.596 -0.925
C -2.566 0.053 1.745
C 1.796 0.551 -1.141
H -3.356 0.547 1.176
H -1.296 -2.086 2.878
C 4.048 2.193 -1.455
H -0.780 1.020 -0.276
H 4.914 2.828 -1.576
C 2.789 2.760 -1.240
H -1.415 -1.937 -0.840
S 2.692 4.521 -1.195
H 3.162 -1.078 -1.421
C 3.057 -0.003 -1.368
H -3.647 -2.450 2.050
C -1.699 -0.984 -0.387
C -3.316 -2.212 1.038
SMILES: CC(C)(C)C/C=C/c1cccc(S)c1

14
C5H6N2O
C 0.618 0.105 -0.590
C -0.416 0.237 0.577
H -0.566 1.280 0.855
H 0.176 -1.866 3.591
C -0.604 -0.285 -1.457
H 0.820 1.984 -1.342
C 0.002 -1.264 2.733
H -2.410 -0.426 -0.252
O -0.798 -0.491 -2.625
C -0.194 -0.583 1.759
N -1.424 -0.261 -0.361
H 1.275 -0.746 -0.430
H 2.130 1.044 -1.553
N 1.391 1.273 -0.905
SMILES: C#C[C@@H]1NC(=O)[C@H]1N

23
C7H14OS
H -0.111 2.789 2.298
C -1.038 2.243 2.132
H 0.477 -1.956 -2.531
C 0.388 -0.812 0.704
H 2.423 -0.367 0.297
H -1.493 2.607 1.212
H 1.877 -1.925 -0.331
C 0.226 -0.910 -2.342
H -1.383 0.194 -1.412
S -1.034 -1.708 -0.004
O 0.116 0.545 0.950
C 1.356 -0.237 -1.571
H 0.592 -1.334 1.645
H 1.120 0.820 -1.431
H 0.105 -0.422 -3.313
C 1.601 -0.876 -0.209
H -0.318 0.381 2.955
C -0.774 0.762 2.033
C -1.095 -0.843 -1.593
H -1.896 -1.324 -2.154
H 2.276 -0.284 -2.155
H -1.716 2.449 2.958
H -1.700 0.208 1.861
SMILES: CCO[C@@H]1CCCCS1

40
C9H18BF3N3O4PS
H -0.275 -2.259 4.921
C 1.759 0.657 -1.256
N 1.341 -1.537 4.381
O 3.184 0.362 1.356
F -1.988 1.582 1.140
C -1.936 -2.695 -1.893
H 1.863 3.222 -1.317
H 0.461 2.074 -2.287
H -1.638 -2.630 -2.937
C 0.956 0.563 0.047
H 2.548 3.039 0.157
H -2.687 -3.482 -1.806
F -3.686 1.403 -0.155
H 2.168 -0.332 -1.487
S -0.430 -0.076 -2.788
H -1.075 -2.969 -1.286
C -2.433 1.862 -0.092
H -3.877 -2.355 0.382
H 0.572 1.567 0.270
H 3.463 0.795 0.519
F -2.477 3.181 -0.213
C 0.904 1.090 -2.442
C -0.260 -0.368 -0.066
O -0.014 -1.789 4.127
H -2.197 -2.091 0.875
B 1.858 0.135 1.284
H 0.074 -1.389 -0.261
H 2.927 -0.641 3.514
H -0.767 -0.384 0.894
C -1.245 -0.011 -1.173
O -1.646 1.399 -1.069
N 2.697 2.907 -0.834
C -3.062 -1.630 0.400
P -2.760 -1.144 -1.348
O 1.210 -0.497 2.325
C 1.880 -0.888 3.430
H -3.390 -0.779 0.992
H 3.532 1.468 -1.886
H 1.501 1.118 -3.356
N 2.943 1.520 -1.065
SMILES: CP(C)[C@@]1(OC(F)(F)F)C[C@@H](B(O)O/C=N\O)[C@H](NN)CS1